## Bond dissociation enthalpies, calculated (gas phase, 298.15 K, from a machine-learned potential, ±0.6 kcal/mol)

### C#COB(O)C1Cc2nn[nH]c2C1

{"bond": "B-O", "radicals_formed": "C#CO[B]C1Cc2nn[nH]c2C1 + hydroxyl radical, [OH]", "bond_dissociation_enthalpy_kcal_per_mol": 153.5}
{"bond": "C-H", "radicals_formed": "[C]#COB(O)C1Cc2nn[nH]c2C1 + hydrogen atom, [H]", "bond_dissociation_enthalpy_kcal_per_mol": 129.6}
{"bond": "C-O", "radicals_formed": "[C]#C + [O]B(O)C1Cc2nn[nH]c2C1", "bond_dissociation_enthalpy_kcal_per_mol": 119.1}
{"bond": "O-H", "radicals_formed": "C#COB([O])C1Cc2nn[nH]c2C1 + hydrogen atom, [H]", "bond_dissociation_enthalpy_kcal_per_mol": 117.3}
{"bond": "C-B", "radicals_formed": "C#CO[B]O + [CH]1Cc2nn[nH]c2C1", "bond_dissociation_enthalpy_kcal_per_mol": 103.6}
{"bond": "B-O", "radicals_formed": "C#C[O] + O[B]C1Cc2nn[nH]c2C1", "bond_dissociation_enthalpy_kcal_per_mol": 103.5}
{"bond": "N-H", "radicals_formed": "C#COB(O)C1CC2=C(C1)N=N[N]2 + hydrogen atom, [H]", "bond_dissociation_enthalpy_kcal_per_mol": 100.6}
{"bond": "C-H", "radicals_formed": "C#COB(O)C1[CH]c2nn[nH]c2C1 + hydrogen atom, [H]", "bond_dissociation_enthalpy_kcal_per_mol": 89.7}
{"bond": "C-H", "radicals_formed": "C#COB(O)[C]1Cc2nn[nH]c2C1 + hydrogen atom, [H]", "bond_dissociation_enthalpy_kcal_per_mol": 88.1}
{"bond": "C-H", "radicals_formed": "C#COB(O)C1[CH]c2[nH]nnc2C1 + hydrogen atom, [H]", "bond_dissociation_enthalpy_kcal_per_mol": 86.5}

### O=C1CC(Cc2ccccc2)CCN1Br

{"bond": "C-H", "radicals_formed": "O=C1CC(Cc2cc[c]cc2)CCN1Br + hydrogen atom, [H]", "bond_dissociation_enthalpy_kcal_per_mol": 113.0}
{"bond": "C-H", "radicals_formed": "O=C1CC(Cc2c[c]ccc2)CCN1Br + hydrogen atom, [H]", "bond_dissociation_enthalpy_kcal_per_mol": 112.6}
{"bond": "C-H", "radicals_formed": "O=C1CC(Cc2[c]cccc2)CCN1Br + hydrogen atom, [H]", "bond_dissociation_enthalpy_kcal_per_mol": 112.5}
{"bond": "C-C", "radicals_formed": "[CH2]C1CCN(Br)C(=O)C1 + phenyl radical, [c]1ccccc1", "bond_dissociation_enthalpy_kcal_per_mol": 103.9}
{"bond": "C-H", "radicals_formed": "O=C1CC(Cc2ccccc2)[CH]CN1Br + hydrogen atom, [H]", "bond_dissociation_enthalpy_kcal_per_mol": 100.5}
{"bond": "C-H", "radicals_formed": "O=C1C[C](Cc2ccccc2)CCN1Br + hydrogen atom, [H]", "bond_dissociation_enthalpy_kcal_per_mol": 97.2}
{"bond": "C-H", "radicals_formed": "O=C1[CH]C(Cc2ccccc2)CCN1Br + hydrogen atom, [H]", "bond_dissociation_enthalpy_kcal_per_mol": 94.5}
{"bond": "C-H", "radicals_formed": "O=C1CC(Cc2ccccc2)C[CH]N1Br + hydrogen atom, [H]", "bond_dissociation_enthalpy_kcal_per_mol": 92.9}
{"bond": "C-H", "radicals_formed": "O=C1CC([CH]c2ccccc2)CCN1Br + hydrogen atom, [H]", "bond_dissociation_enthalpy_kcal_per_mol": 89.1}
{"bond": "C-C", "radicals_formed": "O=C1C[CH]CCN1Br + benzyl radical, [CH2]c1ccccc1", "bond_dissociation_enthalpy_kcal_per_mol": 77.9}
{"bond": "Br-N", "radicals_formed": "O=C1CC(Cc2ccccc2)CC[N]1 + bromine atom, [Br]", "bond_dissociation_enthalpy_kcal_per_mol": 53.8}

### CSCCC(CCN)N(C)C

{"bond": "N-H", "radicals_formed": "CSCCC(CC[NH])N(C)C + hydrogen atom, [H]", "bond_dissociation_enthalpy_kcal_per_mol": 99.4}
{"bond": "C-H", "radicals_formed": "CSCCC([CH]CN)N(C)C + hydrogen atom, [H]", "bond_dissociation_enthalpy_kcal_per_mol": 97.8}
{"bond": "C-H", "radicals_formed": "CSC[CH]C(CCN)N(C)C + hydrogen atom, [H]", "bond_dissociation_enthalpy_kcal_per_mol": 95.7}
{"bond": "C-H", "radicals_formed": "[CH2]SCCC(CCN)N(C)C + hydrogen atom, [H]", "bond_dissociation_enthalpy_kcal_per_mol": 92.8}
{"bond": "C-H", "radicals_formed": "CS[CH]CC(CCN)N(C)C + hydrogen atom, [H]", "bond_dissociation_enthalpy_kcal_per_mol": 91.4}
{"bond": "C-H", "radicals_formed": "CSCC[C](CCN)N(C)C + hydrogen atom, [H]", "bond_dissociation_enthalpy_kcal_per_mol": 90.6}
{"bond": "C-H", "radicals_formed": "CSCCC(C[CH]N)N(C)C + hydrogen atom, [H]", "bond_dissociation_enthalpy_kcal_per_mol": 90.1}
{"bond": "C-H", "radicals_formed": "[CH2]N(C)C(CCN)CCSC + hydrogen atom, [H]", "bond_dissociation_enthalpy_kcal_per_mol": 89.8}
{"bond": "C-N", "radicals_formed": "[CH2]CC(CCSC)N(C)C + amino radical, [NH2]", "bond_dissociation_enthalpy_kcal_per_mol": 83.6}
{"bond": "C-C", "radicals_formed": "[CH2]C(CCSC)N(C)C + [CH2]N", "bond_dissociation_enthalpy_kcal_per_mol": 80.4}
{"bond": "C-C", "radicals_formed": "[CH2]SC + [CH2]C(CCN)N(C)C", "bond_dissociation_enthalpy_kcal_per_mol": 80.0}
{"bond": "C-C", "radicals_formed": "CSCC[CH]N(C)C + [CH2]CN", "bond_dissociation_enthalpy_kcal_per_mol": 78.9}
{"bond": "C-C", "radicals_formed": "[CH2]CSC + CN(C)[CH]CCN", "bond_dissociation_enthalpy_kcal_per_mol": 78.0}
{"bond": "C-N", "radicals_formed": "CSCC[CH]CCN + C[N]C", "bond_dissociation_enthalpy_kcal_per_mol": 76.4}
{"bond": "C-N", "radicals_formed": "C[N]C(CCN)CCSC + methyl radical, [CH3]", "bond_dissociation_enthalpy_kcal_per_mol": 75.6}
{"bond": "C-S", "radicals_formed": "C[S] + [CH2]CC(CCN)N(C)C", "bond_dissociation_enthalpy_kcal_per_mol": 71.6}
{"bond": "C-S", "radicals_formed": "methyl radical, [CH3] + CN(C)C(CCN)CC[S]", "bond_dissociation_enthalpy_kcal_per_mol": 69.3}